Reaction thermochemistry (calculated, gas phase, 298.15 K, machine-learned potential, ±0.7 kcal/mol)

reaction	type	ΔH (kcal/mol)	ΔG (kcal/mol)	log10 K
CC(C)(C)C1CCN(C(N)=O)C1 + O ⇌ CC(C)(C)C1CCN(C(=O)O)C1 + N	hydrolysis of the C(=O)-N bond	-1.2	-1.2	0.9
CC(C)(C)C1CCN(C(N)=O)C1 + ClCl ⇌ CC(C)(C)C1CC(Cl)N(C(N)=O)C1 + Cl	chlorination of a saturated carbon	-35.6	-34.7	25.5
CC(C)(C)C1CCN(C(N)=O)C1 + ClCl ⇌ CC(C)(C)C1CCN(C(N)=O)C1Cl + Cl	chlorination of a saturated carbon	-34.0	-33.0	24.2
CC(C)(C)C1CCN(C(N)=O)C1 + C ⇌ CC(C)C + CC1CCN(C(N)=O)C1	exchange of groups with methane	3.4	1.3	-0.9
CC(C)(C)C1CCN(C2CC2)C1 + C ⇌ CC(C)C + CC1CCN(C2CC2)C1	exchange of groups with methane	4.1	1.6	-1.2
CC(C)(C)C1CCN(C2CC2)C1 + C ⇌ CC + CC(C)C1CCN(C2CC2)C1	exchange of groups with methane	4.1	2.4	-1.7
CC(C)(C)C1CCN(C2CC2)C1 + [H][H] ⇌ CC(C)N1CCC(C(C)(C)C)C1	opening of the three-membered ring with hydrogen	-37.1	-29.0	21.3
CC(C)(C)C1CCN(C2CC2)C1 + ClCl ⇌ CC(C)(C)C1CN(C2CC2)CC1Cl + Cl	chlorination of a saturated carbon	-31.0	-30.4	22.3
CC(C)(C)C1CCN(C=O)C1 + ClCl ⇌ CC(C)(C)C1CC(Cl)N(C=O)C1 + Cl	chlorination of a saturated carbon	-33.4	-32.8	24.1
CC(C)(C)C1CCN(C=O)C1 + OO ⇌ CC(C)(C)C1CCN(C(=O)O)C1 + O	oxidation of the C(=O)-H group with hydrogen peroxide	-83.6	-82.3	60.3
CC(C)(C)C1CCN(C=O)C1 + C ⇌ CC(C)C + CC1CCN(C=O)C1	exchange of groups with methane	3.6	1.3	-1.0
CC(C)(C)C1CCN(C=O)C1 + ClCl ⇌ CC(C)(C)C1CCN(C=O)C1Cl + Cl	chlorination of a saturated carbon	-31.6	-31.0	22.7